# Bond strengths (computed, isolated molecules, 298.15 K, ±0.6 kcal/mol)

## CCCNC(=O)CP(=O)(O)O

bond: radicals formed; bond dissociation enthalpy (kcal/mol)
- C-C: [CH3] + [CH2]CNC(=O)CP(=O)(O)O; 91.0
- C-C: [CH2]C + [CH2]NC(=O)CP(=O)(O)O; 84.4
- C-N: [CH2]CC + [NH]C(=O)CP(=O)(O)O; 100.9
- C-N: CCC[NH] + O=[C]CP(=O)(O)O; 102.9
- C-C: CCCN[C]=O + [CH2]P(=O)(O)O; 92.3
- C-P: [CH2]C(=O)NCCC + O=[P](O)O; 93.1
- O-P: CCCNC(=O)C[P](=O)O + [OH]; 122.1
- C-H: [CH2]CCNC(=O)CP(=O)(O)O + [H]; 102.0
- C-H: C[CH]CNC(=O)CP(=O)(O)O + [H]; 99.2
- C-H: CC[CH]NC(=O)CP(=O)(O)O + [H]; 94.4
- N-H: CCC[N]C(=O)CP(=O)(O)O + [H]; 110.6
- C-H: CCCNC(=O)[CH]P(=O)(O)O + [H]; 97.9
- O-H: CCCNC(=O)CP([O])(=O)O + [H]; 115.0

## CN(C)c1ccc(-c2ccccc2)nn1

- C-N: [CH3] + C[N]c1ccc(-c2ccccc2)nn1; 73.8
- C-N: C[N]C + [c]1ccc(-c2ccccc2)nn1; 97.4
- C-C: CN(C)c1cc[c]nn1 + [c]1ccccc1; 116.1
- C-H: [CH2]N(C)c1ccc(-c2ccccc2)nn1 + [H]; 90.3
- C-H: CN(C)c1[c]cc(-c2ccccc2)nn1 + [H]; 108.7
- C-H: CN(C)c1c[c]c(-c2ccccc2)nn1 + [H]; 109.5
- C-H: CN(C)c1ccc(-c2[c]cccc2)nn1 + [H]; 111.2
- C-H: CN(C)c1ccc(-c2c[c]ccc2)nn1 + [H]; 112.5
- C-H: CN(C)c1ccc(-c2cc[c]cc2)nn1 + [H]; 112.8